**Electron affinities of radicals, computed (gas phase, 298.15 K, from a machine-learned potential, ±2 kJ/mol)**

| radical | anion | electron affinity (kJ/mol) |
| --- | --- | --- |
| CP(C)(=O)c1cccc(C[NH])c1 | CP(C)(=O)c1cccc(C[NH-])c1 | 135 |